**Enthalpies of isomers, calculated (gas phase, 298.15 K, from a machine-learned potential, ±0.3 kcal/mol)**

**C5H6N2**

isomer: ΔH relative to the lowest isomer listed (kcal/mol)
- CC#CCC=[N+]=[N-]: 53.5
- C=CN1C[C@H]1C#N: 27.2
- N#CCC#CCN: 25.6
- C=C[C@H]1N[C@@H]1C#N: 22.0
- N#CN1C=CCC1: 4.4
- C=C(N)/C=C/C#N: 0.0

**C15H23N3O2**

- O=C(Nc1ccn[nH]1)[C@H]1CC[C@H]2CCCC[C@H]2CCO1: 4.1
- O=C(Nc1ccn[nH]1)[C@H]1CC[C@@H]2CCCC[C@H]2CCO1: 2.4
- O=C(Nc1ccn[nH]1)[C@H]1CC[C@@H]2CCCC[C@@H]2CCO1: 1.8
- O=C(Nc1ccn[nH]1)[C@H]1CC[C@H]2CCCC[C@@H]2CCO1: 0.0

**C13H21NO3**

- O=C(O[C@H]1CO[C@H]2NCCC[C@H]12)C1CCCC1: 4.8
- O=C(O[C@H]1CO[C@@H]2NCCC[C@H]21)C1CCCC1: 3.9
- O=C(O[C@H]1CO[C@@H]2NCCC[C@@H]21)C1CCCC1: 0.8
- O=C(O[C@H]1CO[C@H]2NCCC[C@@H]12)C1CCCC1: 0.0